Computed conformers (gas phase, atoms numbered as in the SMILES, hydrogens last, from a machine-learned potential, ±0.1 kcal/mol)

C[C@H]1CCCS[C@]1(Cc1cccc(CCO)c1)B(O)O

conformer: shape | energy above the lowest (kcal/mol)
1: S6-C7-C8-C9 -174°; C7-C8-C9-C10 -117°; C12-C13-C14-C15 -94°; C13-C14-C15-O16 62°; C14-C15-O16-H40 -59°; C1 on C2 equatorial; C8 on C7 axial; B18 on C7 equatorial | 0.00
2: S6-C7-C8-C9 58°; C7-C8-C9-C10 -86°; C12-C13-C14-C15 -96°; C13-C14-C15-O16 -177°; C14-C15-O16-H40 -64°; C1 on C2 equatorial; C8 on C7 axial; B18 on C7 equatorial | 4.83
3: S6-C7-C8-C9 178°; C7-C8-C9-C10 -114°; C12-C13-C14-C15 -102°; C13-C14-C15-O16 62°; C14-C15-O16-H40 63°; C1 on C2 equatorial; C8 on C7 axial; B18 on C7 equatorial | 5.85
4: S6-C7-C8-C9 -66°; C7-C8-C9-C10 -99°; C12-C13-C14-C15 -98°; C13-C14-C15-O16 63°; C14-C15-O16-H40 60°; C1 on C2 equatorial; C8 on C7 axial; B18 on C7 equatorial | 7.30
5: S6-C7-C8-C9 -40°; C7-C8-C9-C10 -95°; C12-C13-C14-C15 -93°; C13-C14-C15-O16 -178°; C14-C15-O16-H40 -64° | 8.13

C[C@H]1CCCS[C@@]1(Cc1cccc(CCO)c1)B(O)O

1: S6-C7-C8-C9 151°; C7-C8-C9-C10 111°; C12-C13-C14-C15 -124°; C13-C14-C15-O16 56°; C14-C15-O16-H40 -44°; C1 on C2 equatorial; C8 on C7 equatorial; B18 on C7 axial | 0.00
2: S6-C7-C8-C9 63°; C7-C8-C9-C10 -90°; C12-C13-C14-C15 -94°; C13-C14-C15-O16 62°; C14-C15-O16-H40 -57°; C1 on C2 axial; C8 on C7 axial; B18 on C7 equatorial | 0.35
3: S6-C7-C8-C9 173°; C7-C8-C9-C10 -89°; C12-C13-C14-C15 -33°; C13-C14-C15-O16 -56°; C14-C15-O16-H40 -54°; C1 on C2 axial; C8 on C7 axial; B18 on C7 equatorial | 5.03
4: S6-C7-C8-C9 51°; C7-C8-C9-C10 -107°; C12-C13-C14-C15 -96°; C13-C14-C15-O16 -66°; C14-C15-O16-H40 -66°; C1 on C2 equatorial; C8 on C7 equatorial; B18 on C7 axial | 6.15
5: S6-C7-C8-C9 -55°; C7-C8-C9-C10 85°; C12-C13-C14-C15 89°; C13-C14-C15-O16 178°; C14-C15-O16-H40 64°; C1 on C2 axial; C8 on C7 axial; B18 on C7 equatorial | 10.39